# Heats of reaction (calculated, gas phase, 298.15 K, ±0.4 to 1.1 kcal/mol)

reaction: type; heat of reaction (kcal/mol)
O=C(O)C(Cl)C(=O)C(O)c1ccc(C(F)(F)F)cc1 + hydrogen chloride, Cl = O=C(O)CC(=O)C(O)c1ccc(C(F)(F)F)cc1 + chlorine, ClCl: reverse of the chlorination of a saturated carbon; 21.4
O=C(O)CC(=NO)C(O)c1ccc(C(F)(F)F)cc1 + water, O = O=C(O)CC(=O)C(O)c1ccc(C(F)(F)F)cc1 + hydroxylamine, NO: reverse of the oxime formation; 12.5
O=C(O)CC(=O)C(O)c1ccc(C(F)(F)F)cc1Cl + hydrogen chloride, Cl = O=C(O)CC(=O)C(O)c1ccc(C(F)(F)F)cc1 + chlorine, ClCl: reverse of the chlorination of the aromatic ring; 28.3
O=C(O)CC(O)C(O)c1ccc(C(F)(F)F)cc1 = O=C(O)CC(=O)C(O)c1ccc(C(F)(F)F)cc1 + hydrogen, [H][H]: reverse of the hydrogenation of the C=O bond; 17.4
O=C(O)CC(O)(O)C(O)c1ccc(C(F)(F)F)cc1 = O=C(O)CC(=O)C(O)c1ccc(C(F)(F)F)cc1 + water, O: reverse of the hydration of the carbonyl group; 9.8
O=C(O)CC(=O)C(O)c1ccc(C(F)(F)F)cc1[N+](=O)[O-] + water, O = O=C(O)CC(=O)C(O)c1ccc(C(F)(F)F)cc1 + nitric acid, O[N+](=O)[O-]: reverse of the nitration of the aromatic ring with nitric acid; 25.9
CN=C(CC(=O)O)C(O)c1ccc(C(F)(F)F)cc1 + water, O = O=C(O)CC(=O)C(O)c1ccc(C(F)(F)F)cc1 + methylamine, CN: reverse of the imine formation with methylamine; 2.1
N#CC(O)(CC(=O)O)C(O)c1ccc(C(F)(F)F)cc1 = O=C(O)CC(=O)C(O)c1ccc(C(F)(F)F)cc1 + hydrogen cyanide, C#N: reverse of the addition of hydrogen cyanide to the carbonyl group; 12.0
CCC(=O)C(C)(O)O = CCC(=O)C(C)=O + water, O: reverse of the hydration of the carbonyl group; 7.9
CCC(=O)C(C)O = CCC(=O)C(C)=O + hydrogen, [H][H]: reverse of the hydrogenation of the C=O bond; 18.7
CCC(=O)C(C)=NC + water, O = CCC(=O)C(C)=O + methylamine, CN: reverse of the imine formation with methylamine; 4.2
CCC(=NO)C(C)=O + water, O = CCC(=O)C(C)=O + hydroxylamine, NO: reverse of the oxime formation; 14.0
CCC(=O)C(=O)CCl + hydrogen chloride, Cl = CCC(=O)C(C)=O + chlorine, ClCl: reverse of the chlorination of a saturated carbon; 23.6
CCC(O)(C#N)C(C)=O = CCC(=O)C(C)=O + hydrogen cyanide, C#N: reverse of the addition of hydrogen cyanide to the carbonyl group; 13.6
CCC(O)(OC)C(C)=O = CCC(=O)C(C)=O + methanol, CO: reverse of the addition of methanol to the carbonyl group; 12.4
CCC(O)C(C)=O = CCC(=O)C(C)=O + hydrogen, [H][H]: reverse of the hydrogenation of the C=O bond; 18.9
CSCC(CS(C)(=O)=O)=NO + water, O = CSCC(=O)CS(C)(=O)=O + hydroxylamine, NO: reverse of the oxime formation; 12.5
CSCC(O)(C#N)CS(C)(=O)=O = CSCC(=O)CS(C)(=O)=O + hydrogen cyanide, C#N: reverse of the addition of hydrogen cyanide to the carbonyl group; 8.1
CS(=O)CC(=O)CS(C)(=O)=O + water, O = CSCC(=O)CS(C)(=O)=O + hydrogen peroxide, OO: reverse of the oxidation of the sulfur atom with hydrogen peroxide; 51.1
CSCC(O)CS(C)(=O)=O = CSCC(=O)CS(C)(=O)=O + hydrogen, [H][H]: reverse of the hydrogenation of the C=O bond; 17.0
COC(O)(CSC)CS(C)(=O)=O = CSCC(=O)CS(C)(=O)=O + methanol, CO: reverse of the addition of methanol to the carbonyl group; 7.2
CN=C(CSC)CS(C)(=O)=O + water, O = CSCC(=O)CS(C)(=O)=O + methylamine, CN: reverse of the imine formation with methylamine; 1.9
CSCC(=O)CS(=O)(=O)CCl + hydrogen chloride, Cl = CSCC(=O)CS(C)(=O)=O + chlorine, ClCl: reverse of the chlorination of a saturated carbon; 22.6
CSCC(=O)C(Cl)S(C)(=O)=O + hydrogen chloride, Cl = CSCC(=O)CS(C)(=O)=O + chlorine, ClCl: reverse of the chlorination of a saturated carbon; 23.2
[SiH3]C([SiH3])Cl + hydrogen chloride, Cl = [SiH3]C[SiH3] + chlorine, ClCl: reverse of the chlorination of a saturated carbon; 23.4